Effects of one substituent, calculated (gas phase, 298.15 K, from a machine-learned potential, ±0.5 kcal/mol)

**Bond dissociation enthalpy**

substituent,molecule,product,bond dissociation enthalpy (kcal/mol)
formyl,CCNC(=O)C(N)C=O,CCNC(=O)[CH]C=O + [NH2],79.5
hydroxy,CCNC(=O)C(N)O,CCNC(=O)[CH]O + [NH2],80.3
methyl,CCNC(=O)C(C)N,C[CH]C(=O)NCC + [NH2],82.5
tert-butyl,CCNC(=O)C(N)C(C)(C)C,CCNC(=O)[CH]C(C)(C)C + [NH2],82.5
chloro,CCNC(=O)C(N)Cl,CCNC(=O)[CH]Cl + [NH2],83.3
H,CCNC(=O)CN,[CH2]C(=O)NCC + [NH2],84.3
bromo,CCNC(=O)C(N)Br,CCNC(=O)[CH]Br + [NH2],85.7
nitro,CCNC(=O)C(N)[N+](=O)[O-],CCNC(=O)[CH][N+](=O)[O-] + [NH2],87.1

**Deprotonation enthalpy**

substituent,molecule,product,deprotonation enthalpy (kcal/mol)
carbamoyl,COC(=O)C1CC(=O)N(C(N)=O)C1,COC(=O)C1[CH-]C(=O)N(C(N)=O)C1,353.3
trifluoromethyl,COC(=O)C1CC(=O)N(C(F)(F)F)C1,COC(=O)C1[CH-]C(=O)N(C(F)(F)F)C1,354.4
acetamido,COC(=O)C1CC(=O)N(NC(C)=O)C1,COC(=O)C1[CH-]C(=O)N(NC(C)=O)C1,356.5
bromo,COC(=O)C1CC(=O)N(Br)C1,COC(=O)C1[CH-]C(=O)N(Br)C1,356.9
chloro,COC(=O)C1CC(=O)N(Cl)C1,COC(=O)C1[CH-]C(=O)N(Cl)C1,358.6
benzyl,COC(=O)C1CC(=O)N(Cc2ccccc2)C1,COC(=O)C1[CH-]C(=O)N(Cc2ccccc2)C1,366.0
H,COC(=O)C1CNC(=O)C1,COC(=O)C1[CH-]C(=O)NC1,368.9
isopropyl,COC(=O)C1CC(=O)N(C(C)C)C1,COC(=O)C1[CH-]C(=O)N(C(C)C)C1,369.0

substituent,molecule,product,deprotonation enthalpy (kcal/mol)
nitro,CC(C)c1cccc(OC[N+](=O)[O-])c1,CC(C)c1cccc(O[CH-][N+](=O)[O-])c1,349.5
formyl,CC(C)c1cccc(OCC=O)c1,CC(C)c1cccc(O[CH-]C=O)c1,353.4
carboxy,CC(C)c1cccc(OCC(=O)O)c1,CC(C)c1cccc(O[CH-]C(=O)O)c1,359.1
methylsulfonyl,CC(C)c1cccc(OCS(C)(=O)=O)c1,CC(C)c1cccc(O[CH-]S(C)(=O)=O)c1,360.3
acetyl,CC(=O)COc1cccc(C(C)C)c1,CC(=O)[CH-]Oc1cccc(C(C)C)c1,360.8
methoxycarbonyl,COC(=O)COc1cccc(C(C)C)c1,COC(=O)[CH-]Oc1cccc(C(C)C)c1,363.0
cyano,CC(C)c1cccc(OCC#N)c1,CC(C)c1cccc(O[CH-]C#N)c1,363.6
carbamoyl,CC(C)c1cccc(OCC(N)=O)c1,CC(C)c1cccc(O[CH-]C(N)=O)c1,369.9